Reaction thermochemistry, computed (isolated molecules, 298.15 K, ±4 kJ/mol)

reaction: type; ΔH (kJ/mol); Gibbs energy of reaction (kJ/mol); log10 K
CS(=O)(=O)c1nnnn1C(=O)c1cnnnc1 + CO ⇌ COC(O)(c1cnnnc1)n1nnnc1S(C)(=O)=O: addition of methanol to the carbonyl group; -58.3; -1.5; 0.3
CS(=O)(=O)c1nnnn1C(=O)c1cnnnc1 + ClCl ⇌ CS(=O)(=O)c1nnnn1C(=O)c1cnnnc1Cl + Cl: chlorination of the aromatic ring; -112.7; -110.0; 19.3
CS(=O)(=O)c1nnnn1C(=O)c1cnnnc1 + CN ⇌ CN=C(c1cnnnc1)n1nnnc1S(C)(=O)=O + O: imine formation with methylamine; -24.1; -20.1; 3.5
CS(=O)(=O)c1nnnn1C(=O)c1cnnnc1 + [H][H] ⇌ CS(=O)(=O)c1nnnn1C(O)c1cnnnc1: hydrogenation of the C=O bond; -90.8; -52.2; 9.1
CS(=O)(=O)c1nnnn1C(=O)c1cnnnc1 + C#N ⇌ CS(=O)(=O)c1nnnn1C(O)(C#N)c1cnnnc1: addition of hydrogen cyanide to the carbonyl group; -23.6; 24.9; -4.4
CS(=O)(=O)c1nnnn1C(=O)c1cnnnc1 + O ⇌ CS(=O)(=O)c1nnnn1C(O)(O)c1cnnnc1: hydration of the carbonyl group; -41.4; 9.2; -1.6
CS(=O)(=O)c1nnnn1C(=O)c1cnnnc1 + ClCl ⇌ O=C(c1cnnnc1)n1nnnc1S(=O)(=O)CCl + Cl: chlorination of a saturated carbon; -87.0; -83.7; 14.7
CS(=O)(=O)c1nnnn1C(=O)c1cnnnc1 + C ⇌ CS(=O)(=O)c1nnnn1C=O + Cc1cnnnc1: exchange of groups with methane; 4.5; -10.7; 1.9